Bonds broken and formed, computed (isolated molecules, 298.15 K, bond dissociation enthalpies in kJ/mol, machine-learned potential, ±2 kJ/mol):

O=[N+]([O-])C1=NNCC1 + methane (C) → CC1=NNCC1 + O=[NH+][O-]: ΔH -5.4 kJ/mol
  broken: C-N in O=[N+]([O-])C1=NNCC1 292.0, C-H in methane (C) 438.0
  formed: C-C in CC1=NNCC1 440.9, N-H in O=[NH+][O-] 294.5